**Computed conformers (gas phase, atoms numbered as in the SMILES, hydrogens last, from a machine-learned potential, ±0.4 kJ/mol)**

N#C/C=C\[C@H]1C[C@H]1C1CC1:

conformer: shape, ΔE (kJ/mol)
- 1: C3-C4-C5-C6 146°; C6-C7-C8-C9 -71°, 0.0
- 2: C3-C4-C5-C6 33°; C6-C7-C8-C9 177°, 12.1

N#C/C=C\[C@H]1C[C@@H]1C1CC1:

- 1: C3-C4-C5-C6 149°; C6-C7-C8-C9 -126°, 0.0
- 2: C3-C4-C5-C6 -32°; C6-C7-C8-C9 -14°, 9.2
- 3: C3-C4-C5-C6 -34°; C6-C7-C8-C9 111°, 10.7
- 4: C3-C4-C5-C6 -32°; C6-C7-C8-C9 -126°, 11.2
- 5: C3-C4-C5-C6 23°; C6-C7-C8-C9 -16°, 11.5